Computed enthalpies of isomers of C11H14N2O2 (gas phase, 298.15 K, machine-learned potential, ±0.7 kcal/mol)

isomer: ΔH relative to the lowest isomer listed (kcal/mol)
- O=[N+]([O-])N1CC[C@H](Cc2ccccc2)C1: 82.0
- O=[N+]([O-])N1CCC(c2ccccc2)CC1: 79.2
- O=[N+]([O-])[C@H]1CCN(Cc2ccccc2)C1: 77.7
- O=[N+]([O-])C1CCN(c2ccccc2)CC1: 72.2
- O=[N+]([O-])[C@H]1CCC[C@H](c2ccccc2)N1: 63.6
- N#CCCOCOCc1ccc(N)cc1: 31.2
- N[C@H](C(=O)NC[C@@H]1CO1)c1ccccc1: 29.5
- NC(=O)[C@H]1CN(c2ccccc2)CCO1: 10.6
- O=C(O)N1CCN(c2ccccc2)CC1: 3.2
- NC(=O)N1CCO[C@H](c2ccccc2)C1: 2.8
- CC(=O)NCOC(=N)Cc1ccccc1: 1.2
- CC(=O)CNC(=O)[C@H](N)c1ccccc1: 0.0